**Calculated bond lengths and angles of CN(/C=C\C(N)=O)Cc1ccc(F)cc1 (isolated molecules, atoms numbered as in the SMILES, hydrogens last)**

bond,length (Å)
C1-N2,1.447
N2-C3,1.355
C3=C4,1.358
C4-C5,1.465
C5-N6,1.370
C5=O7,1.226
N2-C8,1.443
C8-C9,1.517
C9:C10,1.395
C10:C11,1.389
C11:C12,1.384
C12-F13,1.345
C12:C14,1.381
C14:C15,1.393
C15:C9,1.392

angle,value (degrees)
C1-N2-C3,123.3
C1-N2-C8,117.3
C3-N2-C8,118.8
N2-C3-C4,129.6
C3-C4-C5,125.9
C4-C5-N6,114.9
C4-C5-O7,124.2
N6-C5-O7,120.7
N2-C8-C9,113.8
C8-C9-C10,119.3
C8-C9-C15,121.4
C10-C9-C15,119.3
C9-C10-C11,121.0
C10-C11-C12,118.3